A distorted molecule: calculated positions (Å) and forces (eV/Å, ±0.009); atoms in the order of the SMILES, hydrogens last

CNC(=O)Cc1ccc(C(F)(F)F)cc1

Energy above the relaxed shape: 0.370 eV

atom  x (Å)   y (Å)   z (Å)   Fx (eV/Å)  Fy (eV/Å)  Fz (eV/Å)
C1    -2.727  1.281   -2.166  -0.003     0.007      0.020
N2    -1.557  1.235   -1.315  -0.016     0.022      -0.019
C3    -1.018  2.363   -0.800  -0.104     -0.078     0.060
O4    -1.444  3.477   -1.046  0.029      0.013      -0.010
C5    0.199   2.188   0.108   -4.608     -2.860     2.814
C6    0.584   0.776   0.443   -0.102     -0.019     0.091
C7    0.041   0.139   1.558   0.023      -0.042     -0.027
C8    0.355   -1.184  1.849   0.001      0.015      -0.003
C9    1.221   -1.881  1.017   -0.005     0.004      -0.003
C10   1.587   -3.307  1.300   0.012      0.015      0.002
F11   1.311   -4.100  0.255   -0.005     -0.008     -0.005
F12   0.936   -3.800  2.356   -0.009     -0.003     0.002
F13   2.898   -3.441  1.545   0.003      0.001      -0.002
C14   1.778   -1.259  -0.098  -0.003     -0.017     0.035
C15   1.458   0.060   -0.378  0.019      0.021      -0.032
H16   -2.701  0.446   -2.861  0.000      -0.011     -0.009
H17   -3.648  1.235   -1.586  -0.002     0.001      -0.004
H18   -2.716  2.216   -2.717  0.007      0.000      -0.005
H19   -1.195  0.348   -1.016  0.002      -0.009     0.001
H20   0.920   2.640   -0.333  4.838      3.005      -2.946
H21   -0.023  2.754   1.011   -0.075     -0.054     0.041
H22   -0.635  0.682   2.204   -0.005     0.006      0.005
H23   -0.070  -1.668  2.715   0.000      -0.011     0.007
H24   2.455   -1.807  -0.738  0.005      0.003      -0.008
H25   1.891   0.544   -1.244  -0.004     -0.003     -0.005